Relaxed molecules: calculated positions (Å); atoms in no particular order

11
C3H5N3
C -0.188 -0.635 -0.066
N 0.738 1.629 0.382
C 0.444 0.990 -1.859
C 0.359 0.732 -0.432
H -1.309 -0.481 1.640
N -0.372 -0.735 1.369
H -1.097 -0.806 -0.650
H -0.198 -1.672 1.698
H 0.609 1.249 1.324
N 0.478 1.110 -3.009
H 0.537 -1.379 -0.399

Bonds of each atom but hydrogen, with their lengths:
C1: C4 1.517, N6 1.450, H7 1.094, H11 1.091
N2: C4 1.269, H9 1.024
C3: C4 1.453, N10 1.157
C4: C1 1.517, N2 1.269, C3 1.453
N6: C1 1.450, H5 1.008, H8 1.008
N10: C3 1.157

Double bond: N2=C4
Triple bond: C3#N10

SMILES: N#CC(=N)CN

Atoms in the order of the SMILES: N10, C3, C4, N2, C1, N6


26
C10H10F3NO2
H -0.958 1.000 -0.447
F -4.073 -0.707 1.039
F -2.179 -1.715 1.203
C -3.156 -1.375 0.364
H 2.655 -2.307 2.357
N -0.311 0.719 -1.173
C 1.169 -0.727 2.430
O -2.726 -0.592 -0.640
C 0.524 3.360 -0.696
H 2.310 2.539 0.028
F -3.703 -2.511 -0.078
C 1.074 0.904 -0.756
H 1.712 0.602 -1.592
H -0.433 3.199 -1.170
H 2.991 -1.379 -0.208
O 0.733 0.206 1.540
C 1.353 2.351 -0.441
H 0.085 -0.949 -2.387
C -1.768 -1.178 -1.479
H -2.053 -2.097 -1.963
C 1.441 0.019 0.392
C 2.137 -1.496 1.879
C 2.313 -1.009 0.542
C -0.631 -0.522 -1.699
H 0.798 4.373 -0.441
H 0.696 -0.712 3.394

Bonds of each atom but hydrogen, with their lengths:
F2: C4 1.320
F3: C4 1.332
C4: F2 1.320, F3 1.332, O8 1.344, F11 1.336
N6: H1 1.012, C12 1.458, C24 1.385
C7: O16 1.361, C22 1.354, H26 1.074
O8: C4 1.344, C19 1.402
C9: H14 1.080, C17 1.331, H25 1.080
F11: C4 1.336
C12: N6 1.458, H13 1.094, C17 1.507, C21 1.495
O16: C7 1.361, C21 1.362
C17: C9 1.331, H10 1.082, C12 1.507
C19: O8 1.402, H20 1.077, C24 1.331
C21: C12 1.495, O16 1.362, C23 1.356
C22: H5 1.074, C7 1.354, C23 1.434
C23: H15 1.077, C21 1.356, C22 1.434
C24: N6 1.385, H18 1.081, C19 1.331

Double bonds: C9=C17, C19=C24
Aromatic bonds: C7:O16, C7:C22, O16:C21, C21:C23, C22:C23

SMILES: C=C[C@H](N/C=C\OC(F)(F)F)c1ccco1

Atoms in the order of the SMILES: C9, C17, C12, N6, C24, C19, O8, C4, F11, F2, F3, C21, C23, C22, C7, O16